A distorted molecule: computed forces (eV/Å, ±0.009) and positions (Å); atoms in the order of the SMILES, hydrogens last

**N#Cc1ccc([C@@H](N)CCC(=O)O)cc1**

Energy above the relaxed shape: 2.366 eV

{"atoms": ["N", "C", "C", "C", "C", "C", "C", "N", "C", "C", "C", "O", "O", "C", "C", "H", "H", "H", "H", "H", "H", "H", "H", "H", "H", "H", "H"],
 "forces": [[-1.538, 9.982, -0.088], [1.267, -11.981, 0.502], [1.211, 1.86, -0.379], [-0.653, 1.046, -0.689], [1.384, 1.174, 2.281], [-2.205, -1.882, -3.821], [-3.529, 3.809, -1.268], [4.283, 0.385, 1.709], [-2.177, -1.214, -0.174], [2.379, 1.738, -3.362], [-12.3, 3.263, 5.608], [9.712, -3.125, -3.8], [2.837, -0.442, -0.634], [1.006, 0.749, -0.049], [-1.691, 0.554, -0.78], [0.285, -1.013, 1.002], [-0.283, -1.334, -1.094], [0.382, -0.316, -0.062], [0.112, -1.18, -0.046], [-0.224, -0.258, 0.193], [0.41, -0.308, 0.215], [0.557, 0.433, 0.161], [0.741, -0.429, 0.982], [-2.22, -0.905, 0.856], [-1.022, 0.186, -0.042], [1.007, -0.938, 2.49], [0.269, 0.146, 0.29]],
 "positions": [[-0.293, 6.115, -0.421], [-0.096, 5.045, -0.437], [-0.023, 3.546, -0.285], [-0.353, 2.725, -1.372], [-0.217, 1.347, -1.285], [0.379, 0.794, -0.082], [0.504, -0.798, -0.012], [1.592, -1.135, 0.698], [-0.732, -1.259, 0.7], [-0.707, -2.792, 1.022], [-0.303, -3.522, -0.31], [0.706, -3.839, -0.61], [-1.545, -3.802, -0.972], [0.628, 1.634, 0.935], [0.592, 3.008, 0.85], [-0.713, 3.265, -2.293], [-0.46, 0.815, -2.144], [0.407, -1.094, -1.065], [1.856, -2.083, 0.633], [2.409, -0.598, 0.402], [-1.612, -1.023, 0.064], [-0.958, -0.772, 1.642], [0.082, -2.937, 1.704], [-1.616, -3.109, 1.361], [-1.16, -4.323, -1.708], [1.069, 1.19, 1.739], [0.849, 3.644, 1.67]]}